**Effects of one substituent (computed, gas phase, 298.15 K, ±0.6 kcal/mol)**

**Bond dissociation enthalpy**

substituent: molecule | product | bond dissociation enthalpy (kcal/mol)
formyl: O=Cc1cccc(NC(=O)CCO)c1 | O=Cc1[c]ccc(NC(=O)CCO)c1 + [H] | 114.2
aminomethyl: NCc1cccc(NC(=O)CCO)c1 | NCc1[c]ccc(NC(=O)CCO)c1 + [H] | 113.3
acetoxy: CC(=O)Oc1cccc(NC(=O)CCO)c1 | CC(=O)Oc1[c]ccc(NC(=O)CCO)c1 + [H] | 114.3
H: O=C(CCO)Nc1ccccc1 | O=C(CCO)Nc1cc[c]cc1 + [H] | 113.5
bromo: O=C(CCO)Nc1cccc(Br)c1 | O=C(CCO)Nc1cc[c]c(Br)c1 + [H] | 114.9
hydroxymethyl: O=C(CCO)Nc1cccc(CO)c1 | O=C(CCO)Nc1cc[c]c(CO)c1 + [H] | 113.5
methylsulfonyl: CS(=O)(=O)c1cccc(NC(=O)CCO)c1 | CS(=O)(=O)c1[c]ccc(NC(=O)CCO)c1 + [H] | 115.0
vinyl: C=Cc1cccc(NC(=O)CCO)c1 | C=Cc1[c]ccc(NC(=O)CCO)c1 + [H] | 113.2

**Deprotonation enthalpy**

substituent: molecule | product | deprotonation enthalpy (kcal/mol)
dimethylamino: CN(C)N1CCC(F)CC1=O | CN(C)N1CCC(F)[CH-]C1=O | 360.6
acetoxy: CC(=O)ON1CCC(F)CC1=O | CC(=O)ON1CCC(F)[CH-]C1=O | 350.6
tert-butyl: CC(C)(C)N1CCC(F)CC1=O | CC(C)(C)N1CCC(F)[CH-]C1=O | 362.0
chloro: O=C1CC(F)CCN1Cl | O=C1[CH-]C(F)CCN1Cl | 353.8
cyano: N#CN1CCC(F)CC1=O | N#CN1CCC(F)[CH-]C1=O | 343.6
carbamoyl: NC(=O)N1CCC(F)CC1=O | NC(=O)N1CCC(F)[CH-]C1=O | 347.0
bromo: O=C1CC(F)CCN1Br | O=C1[CH-]C(F)CCN1Br | 353.7
ethynyl: C#CN1CCC(F)CC1=O | C#CN1CCC(F)[CH-]C1=O | 353.2

**Imine formation with methylamine with CN**

substituent: molecule | product | reaction enthalpy (kcal/mol)
isopropenyl: C=C(C)CC(=O)CC(O)c1ccccc1 | C=C(C)CC(CC(O)c1ccccc1)=NC + O | -0.6
H: CC(=O)CC(O)c1ccccc1 | CN=C(C)CC(O)c1ccccc1 + O | -1.5
isopropyl: CC(C)CC(=O)CC(O)c1ccccc1 | CN=C(CC(C)C)CC(O)c1ccccc1 + O | -0.6
propynyl: CC#CCC(=O)CC(O)c1ccccc1 | CC#CCC(CC(O)c1ccccc1)=NC + O | -1.4
methoxycarbonyl: COC(=O)CC(=O)CC(O)c1ccccc1 | CN=C(CC(=O)OC)CC(O)c1ccccc1 + O | -3.3
amino: NCC(=O)CC(O)c1ccccc1 | CN=C(CN)CC(O)c1ccccc1 + O | -0.1
carboxymethyl: O=C(O)CCC(=O)CC(O)c1ccccc1 | CN=C(CCC(=O)O)CC(O)c1ccccc1 + O | 0.0